## Electron affinities of radicals, computed (gas phase, 298.15 K, from a machine-learned potential, ±3 kJ/mol)

radical: anion; electron affinity (kJ/mol)
- C(=NC1CC[N]CCS1)n1nc2ncnnc2n1: C(=NC1CC[N-]CCS1)n1nc2ncnnc2n1; 219